Tautomers (computed, gas phase, 298.15 K, machine-learned potential, ±2 kJ/mol)

tautomer A: tautomer B, ΔH (A to B) (kJ/mol), ΔG (A to B) (kJ/mol)
CCC(S)C(O)=NCS: CCC(S)C(=O)NCS, -58.0, -58.8
CCC(=S)C(O)NCS: CCC(S)C(=O)NCS, -108.3, -109.5
CCC(S)=C(O)NCS: CCC(S)C(=O)NCS, -83.4, -83.6
CC=C(S)C(O)NCS: CCC(S)C(=O)NCS, -115.5, -113.9
CCC(SC)=C(O)NCCl: CCC(SC)C(=O)NCCl, -91.7, -93.7
CCC(SC)C(O)=NCCl: CCC(SC)C(=O)NCCl, -60.0, -60.2
CCCC(C(=O)NC=CO)C1CC1: CCCC(C(=O)NCC=O)C1CC1, -13.9, -17.5
CCCC(=C(O)NC=CO)C1CC1: CCCC(C(=O)NCC=O)C1CC1, -137.8, -137.2
CCCC(=C(O)NCC=O)C1CC1: CCCC(C(=O)NCC=O)C1CC1, -107.9, -112.3
CCCC(C(O)=NC=CO)C1CC1: CCCC(C(=O)NCC=O)C1CC1, -72.3, -73.4
CCCC(=C(O)NCS(C)(=O)=O)c1ccccc1: CCCC(C(=O)NCS(C)(=O)=O)c1ccccc1, -92.4, -92.0
CCCC(C(O)=NCS(C)(=O)=O)c1ccccc1: CCCC(C(=O)NCS(C)(=O)=O)c1ccccc1, -55.5, -55.8
CCCC(Cc1ccccc1)C(O)=NCF: CCCC(Cc1ccccc1)C(=O)NCF, -55.5, -57.4
CCCC(Cc1ccccc1)=C(O)NCF: CCCC(Cc1ccccc1)C(=O)NCF, -103.2, -103.7
CCCC(Cl)=C(O)NC=C(O)OC: CCCC(Cl)C(=O)NCC(=O)OC, -212.2, -212.6
CCCC(Cl)C(O)=NCC(=O)OC: CCCC(Cl)C(=O)NCC(=O)OC, -62.3, -66.0
CCCC(Cl)C(=O)NC=C(O)OC: CCCC(Cl)C(=O)NCC(=O)OC, -90.6, -94.5
CCCC(Cl)=C(O)NCC(=O)OC: CCCC(Cl)C(=O)NCC(=O)OC, -98.5, -101.3
CCCC(OC(C)=O)C(O)=NCOC(C)=O: CCCC(OC(C)=O)C(=O)NCOC(C)=O, -63.1, -66.2
C=C(O)OC(CCC)=C(O)NCOC(C)=O: CCCC(OC(C)=O)C(=O)NCOC(C)=O, -220.1, -217.4
C=C(O)OCNC(=O)C(CCC)OC(C)=O: CCCC(OC(C)=O)C(=O)NCOC(C)=O, -109.5, -111.9
C=C(O)OC(CCC)C(O)=NCOC(C)=O: CCCC(OC(C)=O)C(=O)NCOC(C)=O, -182.0, -185.6
CCCC(OC(C)=O)C(O)=NCS: CCCC(OC(C)=O)C(=O)NCS, -66.0, -65.1
C=C(O)OC(CCC)C(O)=NCS: CCCC(OC(C)=O)C(=O)NCS, -167.9, -170.2
CCCC(OC(C)=O)=C(O)NCS: CCCC(OC(C)=O)C(=O)NCS, -116.1, -118.0
C=C(O)OC(CCC)C(=O)NCS: CCCC(OC(C)=O)C(=O)NCS, -109.4, -111.7
CCCC(SC)C(O)=NCSC: CCCC(SC)C(=O)NCSC, -59.2, -62.3
CCCC(SC)=C(O)NCSC: CCCC(SC)C(=O)NCSC, -93.4, -92.6
CCCNC(O)=C(C#N)CNC(C)=O: CCCNC(=O)C(C#N)CNC(C)=O, -34.9, -38.7
CCCNC(O)=C(C#N)CN=C(C)O: CCCNC(=O)C(C#N)CNC(C)=O, -117.5, -120.1
C=C(O)NCC(C#N)C(=O)NCCC: CCCNC(=O)C(C#N)CNC(C)=O, -106.8, -111.5
CCCN=C(O)C(C#N)CN=C(C)O: CCCNC(=O)C(C#N)CNC(C)=O, -113.6, -117.7
CCCNC(O)=C(CC)C(C)C: CCCNC(=O)C(CC)C(C)C, -121.4, -122.3
CCCN=C(O)C(CC)C(C)C: CCCNC(=O)C(CC)C(C)C, -66.0, -66.2
CCCNC(O)=C(CN)CC(N)=O: CCCNC(=O)C(CN)CC(N)=O, -96.2, -93.8
CCCNC(=O)C(C=C(N)O)CN: CCCNC(=O)C(CN)CC(N)=O, -102.6, -98.1
CCCNC(O)=C(C=C(N)O)CN: CCCNC(=O)C(CN)CC(N)=O, -176.7, -174.7
CCCNC(=O)C(CN)CC(=N)O: CCCNC(=O)C(CN)CC(N)=O, -43.8, -44.0